Conformers of C1CC[C@H](CS[C@@H]2CNCC[C@H]3CCCO[C@@H]32)CSC1 (computed, gas phase, atoms numbered as in the SMILES, hydrogens last, from a machine-learned potential, ±0.004 eV)

conformer: shape, ΔE (eV)
1: C3-C4-C5-S6 71°; C4-C5-S6-C7 -145°; C5-S6-C7-C8 -150°; C11 on C12 equatorial; C7 on C17 equatorial, 0.000
2: C3-C4-C5-S6 175°; C4-C5-S6-C7 -70°; C5-S6-C7-C8 -119°; C11 on C12 equatorial; C7 on C17 equatorial, 0.052
3: C3-C4-C5-S6 171°; C4-C5-S6-C7 -77°; C5-S6-C7-C8 -79°; C11 on C12 equatorial; C7 on C17 equatorial, 0.104
4: C3-C4-C5-S6 -60°; C4-C5-S6-C7 -140°; C5-S6-C7-C8 -149°; C11 on C12 equatorial; C7 on C17 equatorial, 0.107
5: C3-C4-C5-S6 -180°; C4-C5-S6-C7 -58°; C5-S6-C7-C8 -57°, 0.240